**Acidities of CC(=O)OC1CCC(C=O)CC1, calculated (isolated molecules, 298.15 K, machine-learned potential, ±2 kJ/mol)**

ion formed	atom	deprotonation enthalpy (kJ/mol)
CC(=O)OC1CC[C-](C=O)CC1	C	1501.1
[CH2-]C(=O)OC1CCC(C=O)CC1	C	1532.2